## Conformers, calculated (gas phase, atoms numbered as in the SMILES, hydrogens last, ±0.1 kcal/mol)

### C=C[C@H]1C[C@@H]1/C=C\COC

conformer	shape	energy above the lowest (kcal/mol)
1	C1-C2-C3-C4 17°; C4-C5-C6-C7 151°; C6-C7-C8-O9 -135°; C7-C8-O9-C10 -176°	0.00
2	C1-C2-C3-C4 145°; C4-C5-C6-C7 45°; C6-C7-C8-O9 -110°; C7-C8-O9-C10 -177°	0.28
3	C1-C2-C3-C4 -89°; C4-C5-C6-C7 146°; C6-C7-C8-O9 141°; C7-C8-O9-C10 179°	0.48
4	C1-C2-C3-C4 145°; C4-C5-C6-C7 85°; C6-C7-C8-O9 -129°; C7-C8-O9-C10 70°	0.67
5	C1-C2-C3-C4 14°; C4-C5-C6-C7 148°; C6-C7-C8-O9 6°; C7-C8-O9-C10 -180°	1.09

### COC(=O)C(c1ccccc1)c1ccccc1

conformer	shape	energy above the lowest (kcal/mol)
1	C1-O2-C3-O4 0°; O2-C3-C5-C6 -109°; C3-C5-C6-C7 140°; C3-C5-C12-C13 60°	0.00
2	C1-O2-C3-O4 0°; O2-C3-C5-C6 -113°; C3-C5-C6-C7 -41°; C3-C5-C12-C13 -121°	0.01
3	C1-O2-C3-O4 2°; O2-C3-C5-C6 -138°; C3-C5-C6-C7 -159°; C3-C5-C12-C13 -114°	0.31
4	C1-O2-C3-O4 -1°; O2-C3-C5-C6 61°; C3-C5-C6-C7 -156°; C3-C5-C12-C13 -106°	0.66

### CC(=O)N(O)c1cc2ccncc2cc1C(C)C

conformer	shape	energy above the lowest (kcal/mol)
1	C1-C2-N4-O5 179°; C2-N4-O5-H22 2°; C2-N4-C6-C7 53°; C14-C15-C16-C17 77°; hydrogen bond O5-H···O3 1.86 Å	0.00
2	C1-C2-N4-O5 -175°; C2-N4-O5-H22 -5°; C2-N4-C6-C7 97°; C14-C15-C16-C17 -50°; hydrogen bond O5-H···O3 1.87 Å	0.00
3	C1-C2-N4-O5 -175°; C2-N4-O5-H22 -4°; C2-N4-C6-C7 -100°; C14-C15-C16-C17 51°; hydrogen bond O5-H···O3 1.86 Å	1.00
4	C1-C2-N4-O5 -172°; C2-N4-O5-H22 -6°; C2-N4-C6-C7 -62°; C14-C15-C16-C17 -117°; hydrogen bond O5-H···O3 1.86 Å	1.66

### N#CC(=N)CC(F)(F)F

conformer	shape	energy above the lowest (kcal/mol)
1	C2-C3-C5-C6 -70°; C3-C5-C6-F7 -178°	0.00
2	C2-C3-C5-C6 -88°; C3-C5-C6-F7 178°	1.80

### C=C[C@H](OC(=O)CNC(C)=O)S(C)(=O)=O

conformer	shape	energy above the lowest (kcal/mol)
1	C1-C2-C3-O4 -2°; C2-C3-O4-C5 136°; C3-O4-C5-O6 -10°; O4-C5-C7-N8 172°; C5-C7-N8-C9 -117°	0.00
2	C1-C2-C3-O4 -137°; C2-C3-O4-C5 140°; C3-O4-C5-O6 4°; O4-C5-C7-N8 -176°; C5-C7-N8-C9 -175°	1.48
3	C1-C2-C3-O4 -2°; C2-C3-O4-C5 165°; C3-O4-C5-O6 -7°; O4-C5-C7-N8 166°; C5-C7-N8-C9 -70°	1.81
4	C1-C2-C3-O4 -133°; C2-C3-O4-C5 -67°; C3-O4-C5-O6 5°; O4-C5-C7-N8 -168°; C5-C7-N8-C9 71°	2.00
5	C1-C2-C3-O4 1°; C2-C3-O4-C5 165°; C3-O4-C5-O6 -6°; O4-C5-C7-N8 176°; C5-C7-N8-C9 -173°	2.22

### C/C=C/CC(=O)O

conformer	shape	energy above the lowest (kcal/mol)
1	C2-C3-C4-C5 128°; C3-C4-C5-O6 11°; C4-C5-O7-H15 -178°	0.00
2	C2-C3-C4-C5 -1°; C3-C4-C5-O6 -35°; C4-C5-O7-H15 177°	1.85
3	C2-C3-C4-C5 -109°; C3-C4-C5-O6 -147°; C4-C5-O7-H15 -5°	3.10
4	C2-C3-C4-C5 23°; C3-C4-C5-O6 -133°; C4-C5-O7-H15 -9°	4.86